# Reaction energies (computed, gas phase, 298.15 K, ±3 kJ/mol)

| reaction | type | heat of reaction (kJ/mol) |
| --- | --- | --- |
| CC1CNCC1(F)CN + methane (C) ⇌ CC1CNCC1(C)F + methylamine (CN) | exchange of groups with methane | 18.6 |
| CC1CNCC1(F)CN + chlorine (ClCl) ⇌ NCC1(F)CNCC1CCl + hydrogen chloride (Cl) | chlorination of a saturated carbon | -119.5 |
| CC1CNCC1(F)CN + chlorine (ClCl) ⇌ CC1C(Cl)NCC1(F)CN + hydrogen chloride (Cl) | chlorination of a saturated carbon | -143.9 |
| C=CCC1CNC1=O + water (O) ⇌ CC(O)CC1CNC1=O | addition of water to the C=C bond | -63.1 |
| C=CCC1CNC1=O + hydrogen bromide (Br) ⇌ O=C1NCC1CCCBr | addition of hydrogen bromide to the C=C bond | -72.2 |
| C=CCC1CNC1=O + bromine (BrBr) ⇌ O=C1NCC1CC(Br)CBr | addition of bromine to the C=C bond | -122.1 |
| C=CCC1CNC1=O + methane (C) ⇌ propene (C=CC) + CC1CNC1=O | exchange of groups with methane | 11.7 |
| NCS(=O)(=O)NCC=O + methane (C) ⇌ formaldehyde (C=O) + CCNS(=O)(=O)CN | exchange of groups with methane | 37.4 |
| NCS(=O)(=O)NCC=O + hydrogen cyanide (C#N) ⇌ N#CC(O)CNS(=O)(=O)CN | addition of hydrogen cyanide to the carbonyl group | -61.6 |
| NCS(=O)(=O)NCC=O + methylamine (CN) ⇌ CN=CCNS(=O)(=O)CN + water (O) | imine formation with methylamine | -26.9 |
| NCS(=O)(=O)NCC=O + chlorine (ClCl) ⇌ NCS(=O)(=O)NC(Cl)C=O + hydrogen chloride (Cl) | chlorination of a saturated carbon | -125.2 |
| COCC(C)(C)F + methane (C) ⇌ ethane (CC) + COCC(C)F | exchange of groups with methane | 34.0 |
| COCC(C)(C)F + chlorine (ClCl) ⇌ COC(Cl)C(C)(C)F + hydrogen chloride (Cl) | chlorination of a saturated carbon | -137.0 |
| COCC(C)(C)F + chlorine (ClCl) ⇌ CC(C)(F)COCCl + hydrogen chloride (Cl) | chlorination of a saturated carbon | -133.5 |
| C#CCCC(C)C(C)C + methane (C) ⇌ propyne (C#CC) + CCC(C)C(C)C | exchange of groups with methane | 11.6 |
| C#CCCC(C)C(C)C + methane (C) ⇌ C#CCCC(C)CC + ethane (CC) | exchange of groups with methane | 13.3 |
| C#CCCC(C)C(C)C + chlorine (ClCl) ⇌ C#CCCC(C)C(C)CCl + hydrogen chloride (Cl) | chlorination of a saturated carbon | -119.5 |
| C#CCCC(C)C(C)C + chlorine (ClCl) ⇌ C#CCCC(CCl)C(C)C + hydrogen chloride (Cl) | chlorination of a saturated carbon | -123.8 |
| C=CC1=CC1CC(=O)O + ethylene (C=C) ⇌ O=C(O)CC1C2=CCCCC21 | Diels-Alder reaction with ethylene | -168.3 |
| C=CC1=CC1CC(=O)O + 1,3-butadiene (C=CC=C) ⇌ O=C(O)CC1C=C1C1CC=CCC1 | Diels-Alder reaction with 1,3-butadiene | -153.9 |
| C=CC1=CC1CC(=O)O + hydrogen ([H][H]) ⇌ C=CC1CC1CC(=O)O | hydrogenation of the C=C bond | -198.0 |
| C=CC1=CC1CC(=O)O + hydrogen chloride (Cl) ⇌ O=C(O)CC1C=C1CCCl | addition of hydrogen chloride to the C=C bond | -44.5 |